# Proton affinities, computed (isolated molecules, 298.15 K, ±2 kJ/mol)

## N#CCC(=O)OCC(F)(F)F

ion formed	atom	proton affinity (kJ/mol)
[NH+]#CCC(=O)OCC(F)(F)F	N	770.6
N#CCC(=[OH+])OCC(F)(F)F	O	748.8
N#CCC(=O)[OH+]CC(F)(F)F	O	672.1

## COC1CCC=CC1CCl

ion formed	atom	proton affinity (kJ/mol)
C[OH+]C1CCC=CC1CCl	O	853.9